## Binding of pairs of molecules (computed, isolated molecules, best geometry found, against the relaxed molecules far apart, machine-learned potential, ±0.1 kcal/mol)

pair                   energy gained on contact (kcal/mol)  closest contact
FCO[SiH3] with C#N     3.7                                  O···H 2.07 Å
NC1=CC1 with c1ccncc1  6.8                                  H···N 2.06 Å